## Calculated conformers (gas phase, atoms numbered as in the SMILES, hydrogens last, machine-learned potential, ±0.1 kcal/mol)

### COc1ccc(C[C@](N)(O)S(C)(=O)=O)cc1

conformer	shape	relative energy (kcal/mol)
1	C1-O2-C3-C4 -179°; C5-C6-C7-C8 -73°; C6-C7-C8-N9 179°; C7-C8-N9-H24 156°; C7-C8-O10-H26 113°; hydrogen bond N9-H···O14 2.23 Å	0.00
2	C1-O2-C3-C4 1°; C5-C6-C7-C8 -74°; C6-C7-C8-N9 179°; C7-C8-N9-H24 34°; C7-C8-O10-H26 115°; hydrogen bond N9-H···O13 2.23 Å	0.14
3	C1-O2-C3-C4 0°; C5-C6-C7-C8 -104°; C6-C7-C8-N9 -63°; C7-C8-N9-H24 -58°; C7-C8-O10-H26 -167°; hydrogen bond O10-H···O14 2.21 Å	0.97
4	C1-O2-C3-C4 178°; C5-C6-C7-C8 77°; C6-C7-C8-N9 56°; C7-C8-N9-H24 -36°; C7-C8-O10-H26 -72°; hydrogen bond O10-H···O13 2.18 Å	1.28
5	C1-O2-C3-C4 1°; C5-C6-C7-C8 -92°; C6-C7-C8-N9 67°; C7-C8-N9-H24 49°; C7-C8-O10-H26 76°	1.58

### COc1ccc(C[C@](N)(O)c2ccco2)cc1

conformer	shape	relative energy (kcal/mol)
1	C1-O2-C3-C4 0°; C5-C6-C7-C8 -89°; C6-C7-C8-N9 -179°; C7-C8-N9-H25 -176°; C7-C8-O10-H27 -70°	0.00
2	C1-O2-C3-C4 179°; C5-C6-C7-C8 80°; C6-C7-C8-N9 56°; C7-C8-N9-H25 -172°; C7-C8-O10-H27 -80°	0.63
3	C1-O2-C3-C4 -1°; C5-C6-C7-C8 -82°; C6-C7-C8-N9 -56°; C7-C8-N9-H25 -59°; C7-C8-O10-H27 178°	0.78
4	C1-O2-C3-C4 179°; C5-C6-C7-C8 85°; C6-C7-C8-N9 -67°; C7-C8-N9-H25 -175°; C7-C8-O10-H27 -74°	1.04
5	C1-O2-C3-C4 0°; C5-C6-C7-C8 97°; C6-C7-C8-N9 -177°; C7-C8-N9-H25 -37°; C7-C8-O10-H27 164°	1.16

### CP(C)[C@](N)(O)CC(F)F

conformer	shape	relative energy (kcal/mol)
1	C1-P2-C4-N5 -175°; P2-C4-N5-H17 -178°; P2-C4-O6-H19 54°; P2-C4-C7-C8 167°; C4-C7-C8-F9 65°	0.00
2	C1-P2-C4-N5 172°; P2-C4-N5-H17 -67°; P2-C4-O6-H19 -171°; P2-C4-C7-C8 -170°; C4-C7-C8-F9 -179°	1.22
3	C1-P2-C4-N5 47°; P2-C4-N5-H17 -67°; P2-C4-O6-H19 -69°; P2-C4-C7-C8 51°; C4-C7-C8-F9 60°	1.33
4	C1-P2-C4-N5 164°; P2-C4-N5-H17 174°; P2-C4-O6-H19 66°; P2-C4-C7-C8 170°; C4-C7-C8-F9 65°	2.19
5	C1-P2-C4-N5 -75°; P2-C4-N5-H17 178°; P2-C4-O6-H19 -173°; P2-C4-C7-C8 179°; C4-C7-C8-F9 -54°	2.86

### CP(C)[C@](N)(O)CC1CC1

conformer	shape	relative energy (kcal/mol)
1	C1-P2-C4-N5 -69°; P2-C4-N5-H17 -55°; P2-C4-O6-H19 55°; P2-C4-C7-C8 -178°; C4-C7-C8-C9 160°	0.00
2	C1-P2-C4-N5 -58°; P2-C4-N5-H17 -69°; P2-C4-O6-H19 -48°; P2-C4-C7-C8 176°; C4-C7-C8-C9 92°	0.42
3	C1-P2-C4-N5 175°; P2-C4-N5-H17 172°; P2-C4-O6-H19 74°; P2-C4-C7-C8 -57°; C4-C7-C8-C9 -158°	0.76
4	C1-P2-C4-N5 71°; P2-C4-N5-H17 169°; P2-C4-O6-H19 75°; P2-C4-C7-C8 -61°; C4-C7-C8-C9 92°	1.27
5	C1-P2-C4-N5 72°; P2-C4-N5-H17 169°; P2-C4-O6-H19 77°; P2-C4-C7-C8 -165°; C4-C7-C8-C9 -150°	1.49

### CP(C)[C@](N)(O)CC=O

conformer	shape	relative energy (kcal/mol)
1	C1-P2-C4-N5 -78°; P2-C4-N5-H16 -174°; P2-C4-O6-H18 173°; P2-C4-C7-C8 174°; C4-C7-C8-O9 -3°; hydrogen bond O6-H···O9 2.14 Å	0.00
2	C1-P2-C4-N5 65°; P2-C4-N5-H16 -64°; P2-C4-O6-H18 179°; P2-C4-C7-C8 178°; C4-C7-C8-O9 -5°; hydrogen bond O6-H···O9 2.14 Å	0.13
3	C1-P2-C4-N5 51°; P2-C4-N5-H16 -61°; P2-C4-O6-H18 -68°; P2-C4-C7-C8 67°; C4-C7-C8-O9 19°; hydrogen bond O6-H···O9 1.96 Å	1.06
4	C1-P2-C4-N5 -180°; P2-C4-N5-H16 -52°; P2-C4-O6-H18 52°; P2-C4-C7-C8 67°; C4-C7-C8-O9 -132°	2.02
5	C1-P2-C4-N5 176°; P2-C4-N5-H16 166°; P2-C4-O6-H18 77°; P2-C4-C7-C8 -51°; C4-C7-C8-O9 130°	2.69

### CP(C)[C@](N)(O)CCCl

conformer	shape	relative energy (kcal/mol)
1	C1-P2-C4-N5 -176°; P2-C4-N5-H16 -179°; P2-C4-O6-H18 55°; P2-C4-C7-C8 164°; C4-C7-C8-Cl9 74°	0.00
2	C1-P2-C4-N5 46°; P2-C4-N5-H16 -67°; P2-C4-O6-H18 -70°; P2-C4-C7-C8 46°; C4-C7-C8-Cl9 67°	0.24
3	C1-P2-C4-N5 174°; P2-C4-N5-H16 45°; P2-C4-O6-H18 78°; P2-C4-C7-C8 -54°; C4-C7-C8-Cl9 -175°	0.40
4	C1-P2-C4-N5 71°; P2-C4-N5-H16 -68°; P2-C4-O6-H18 -171°; P2-C4-C7-C8 -167°; C4-C7-C8-Cl9 -70°	0.54
5	C1-P2-C4-N5 171°; P2-C4-N5-H16 50°; P2-C4-O6-H18 74°; P2-C4-C7-C8 180°; C4-C7-C8-Cl9 178°	0.58